**Enthalpies of isomers, calculated (gas phase, 298.15 K)**

C3H5NO2S (±0.3 kcal/mol):

isomer                 ΔH relative to the lowest isomer listed (kcal/mol)
CS/C=C\[N+](=O)[O-]    92.6
O=NO/C=C\CS            92.0
CC(=S)C[N+](=O)[O-]    90.6
C/C(=C\S)[N+](=O)[O-]  87.5
CS(=O)(=O)[C@@H]1C=N1  72.7
[C-]#[N+]CS(C)(=O)=O   57.1
C=CN(S)C(=O)O          25.5
N#CC(O)(O)CS           23.9
NCC(=O)C(=O)S          22.7
NC(=O)CC(O)=S          4.6
CSC(=O)C(N)=O          2.0
NC(=O)CC(=O)S          0.0

C4H6BrNO4 (±0.5 kcal/mol):

isomer                          ΔH relative to the lowest isomer listed (kcal/mol)
CC(=O)O[C@@H](Br)C[N+](=O)[O-]  69.0
O=C(O)[C@@H](Br)CC[N+](=O)[O-]  62.2
NC(=O)COC(=O)OCBr               0.0

C9H14F2O (±0.2 kcal/mol):

isomer                       ΔH relative to the lowest isomer listed (kcal/mol)
OCC[C@@H]1CCC=C[C@@H]1C(F)F  0.1
OCC[C@@H]1CCC=C[C@H]1C(F)F   0.0

C9H13N5O6S3 (±0.3 kcal/mol):

isomer                                                          ΔH relative to the lowest isomer listed (kcal/mol)
CSc1nnc([N+](=O)[O-])c(NS(=O)(=O)[C@@H]2CC[C@@H]2S(C)(=O)=O)n1  3.7
CSc1nnc([N+](=O)[O-])c(NS(=O)(=O)[C@@H]2CC[C@H]2S(C)(=O)=O)n1   0.0

C7H14N2O2 (±0.2 kcal/mol):

isomer                          ΔH relative to the lowest isomer listed (kcal/mol)
OC[C@@H]1CC[C@]2(NO)N[C@H]2C1   37.1
OC[C@@H]1CC[C@@]2(NO)N[C@H]2C1  0.1
OC[C@@H]1CC[C@]2(NO)N[C@@H]2C1  0.0

C18H23NO3S (±0.3 kcal/mol):

isomer                                                           ΔH relative to the lowest isomer listed (kcal/mol)
O=S(=O)([C@@H]1CC[C@@H]2CN[C@]23CCCO[C@@H]13)[C@H]1Cc2ccccc21    34.2
O=S(=O)([C@@H]1Cc2ccccc21)[C@@H]1CC[C@@H]2CN[C@]23CCCO[C@@H]13   33.2
O=S(=O)([C@@H]1Cc2ccccc21)[C@@H]1CC[C@@H]2CN[C@]23CCCO[C@H]13    17.6
O=S(=O)([C@@H]1Cc2ccccc21)[C@@H]1CC[C@@H]2CN[C@@]23CCCO[C@@H]13  0.0

C14H12N2O2 (±0.3 kcal/mol):

isomer                               ΔH relative to the lowest isomer listed (kcal/mol)
O=C(c1ccncc1)[C@@H](/C=N/O)c1ccccc1  0.2
O=C(c1ccncc1)[C@@H](/C=N\O)c1ccccc1  0.0

C15H22N4OS2 (±0.3 kcal/mol):

isomer                                                    ΔH relative to the lowest isomer listed (kcal/mol)
O[C@@H](c1cncnc1)[C@@]12SCNC[C@H]1N[C@H]1CCSCC[C@H]12     10.1
O[C@@H](c1cncnc1)[C@@]12SCNC[C@H]1N[C@@H]1CCSCC[C@@H]12   9.1
O[C@@H](c1cncnc1)[C@@]12SCNC[C@@H]1N[C@@H]1CCSCC[C@@H]12  5.7
O[C@@H](c1cncnc1)[C@@]12SCNC[C@@H]1N[C@H]1CCSCC[C@@H]12   0.0